Isomers, calculated (gas phase, 298.15 K)

C6H11F2NO (±0.8 kJ/mol):

isomer: enthalpy above the lowest of these (kJ/mol)
N[C@@H]1[C@H](CO)C[C@H]1C(F)F: 2
N[C@@H]1[C@H](CO)C[C@@H]1C(F)F: 6
N[C@@H]1[C@@H](CO)C[C@@H]1C(F)F: 6
N[C@@H]1[C@@H](CO)C[C@H]1C(F)F: 0

C15H18ClN (±3 kJ/mol):

C=C[C@@H](N/C=C/C1CCC1)c1ccc(Cl)cc1: 193
CC(C)c1ccc2c(N(C)C)c(Cl)ccc2c1: 0
C=C[C@@H](N/C=C/c1ccc(Cl)cc1)C1CCC1: 175

C5H9OPS (±0.8 kJ/mol):

C#CC[P@@H]C[S@](C)=O: 0
C#CC[P@@H]C[S@@](C)=O: 0

C8H13N3O2 (±2 kJ/mol):

CC#CCNC(=O)[C@@H](N)NC(C)=O: 0
CC(C)(C)CC(=O)CC(=O)N=[N+]=[N-]: 74